Bond lengths and angles, calculated (isolated molecules, atoms numbered as in the SMILES, hydrogens last):

**CC(=O)N[C@H]1CC[C@H](/N=C/c2n[nH]c3cnncc23)C1**

bond: length (Å)
- C1-C2: 1.510
- C2=O3: 1.219
- C2-N4: 1.359
- N4-C5: 1.457
- C5-C6: 1.524
- C6-C7: 1.534
- C7-C8: 1.547
- C8-N9: 1.453
- N9=C10: 1.272
- C10-C11: 1.455
- C11:N12: 1.325
- N12:N13: 1.349
- N13:C14: 1.358
- C14:C15: 1.402
- C15:N16: 1.318
- N16:N17: 1.356
- N17:C18: 1.321
- C18:C19: 1.403
- C8-C20: 1.542
- C20-C5: 1.527
- C19:C11: 1.428
- C19:C14: 1.391

angle: value (degrees)
- C1-C2-O3: 122.1
- C1-C2-N4: 115.8
- O3-C2-N4: 122.0
- C2-N4-C5: 121.7
- N4-C5-C6: 109.3
- N4-C5-C20: 111.5
- C6-C5-C20: 102.3
- C5-C6-C7: 103.9
- C6-C7-C8: 105.6
- C7-C8-N9: 110.4
- C7-C8-C20: 105.4
- N9-C8-C20: 109.9
- C8-N9-C10: 117.1
- N9-C10-C11: 120.5

**CC(=O)N[C@H]1CC[C@@H](/N=C/c2n[nH]c3cnncc23)C1**

bond: length (Å)
- C1-C2: 1.509
- C2=O3: 1.219
- C2-N4: 1.361
- N4-C5: 1.445
- C5-C6: 1.529
- C6-C7: 1.522
- C7-C8: 1.538
- C8-N9: 1.455
- N9=C10: 1.272
- C10-C11: 1.455
- C11:N12: 1.325
- N12:N13: 1.349
- N13:C14: 1.358
- C14:C15: 1.402
- C15:N16: 1.318
- N16:N17: 1.356
- N17:C18: 1.321
- C18:C19: 1.403
- C8-C20: 1.545
- C20-C5: 1.537
- C19:C11: 1.428
- C19:C14: 1.391

angle: value (degrees)
- C1-C2-O3: 122.0
- C1-C2-N4: 115.6
- O3-C2-N4: 122.4
- C2-N4-C5: 121.8
- N4-C5-C6: 115.2
- N4-C5-C20: 112.4
- C6-C5-C20: 104.4
- C5-C6-C7: 102.0
- C6-C7-C8: 103.8
- C7-C8-N9: 108.6
- C7-C8-C20: 104.7
- N9-C8-C20: 108.9
- C8-N9-C10: 117.4
- N9-C10-C11: 120.2

**CC(=O)N[C@H]1CC[C@@H](/N=C\c2n[nH]c3cnncc23)C1**

bond: length (Å)
- C1-C2: 1.510
- C2=O3: 1.221
- C2-N4: 1.356
- N4-C5: 1.452
- C5-C6: 1.530
- C6-C7: 1.540
- C7-C8: 1.552
- C8-N9: 1.460
- N9=C10: 1.272
- C10-C11: 1.477
- C11:N12: 1.326
- N12:N13: 1.347
- N13:C14: 1.354
- C14:C15: 1.403
- C15:N16: 1.317
- N16:N17: 1.357
- N17:C18: 1.319
- C18:C19: 1.405
- C8-C20: 1.539
- C20-C5: 1.524
- C19:C11: 1.430
- C19:C14: 1.393

angle: value (degrees)
- C1-C2-O3: 121.9
- C1-C2-N4: 115.6
- O3-C2-N4: 122.5
- C2-N4-C5: 120.9
- N4-C5-C6: 111.8
- N4-C5-C20: 109.9
- C6-C5-C20: 102.0
- C5-C6-C7: 104.4
- C6-C7-C8: 106.4
- C7-C8-N9: 109.5
- C7-C8-C20: 104.4
- N9-C8-C20: 107.5
- C8-N9-C10: 121.9
- N9-C10-C11: 129.4

**CC(=O)N[C@H]1CC[C@](NN)(P(C)C)S1**

bond: length (Å)
- C1-C2: 1.508
- C2=O3: 1.216
- C2-N4: 1.367
- N4-C5: 1.435
- C5-C6: 1.522
- C6-C7: 1.521
- C7-C8: 1.531
- C8-N9: 1.460
- N9-N10: 1.420
- C8-P11: 1.874
- P11-C12: 1.836
- P11-C13: 1.833
- C8-S14: 1.856
- S14-C5: 1.838

angle: value (degrees)
- C1-C2-O3: 122.2
- C1-C2-N4: 115.2
- O3-C2-N4: 122.6
- C2-N4-C5: 122.1
- N4-C5-C6: 114.3
- N4-C5-S14: 110.9
- C6-C5-S14: 105.5
- C5-C6-C7: 106.5
- C6-C7-C8: 107.7
- C7-C8-N9: 108.1
- C7-C8-P11: 117.1
- C7-C8-S14: 104.3
- N9-C8-P11: 105.7
- N9-C8-S14: 113.9

**CC(=O)N[C@H]1CC[C@@](NN)(P(C)C)S1**

bond: length (Å)
- C1-C2: 1.508
- C2=O3: 1.220
- C2-N4: 1.358
- N4-C5: 1.449
- C5-C6: 1.525
- C6-C7: 1.525
- C7-C8: 1.547
- C8-N9: 1.446
- N9-N10: 1.423
- C8-P11: 1.864
- P11-C12: 1.836
- P11-C13: 1.837
- C8-S14: 1.871
- S14-C5: 1.806

angle: value (degrees)
- C1-C2-O3: 122.5
- C1-C2-N4: 115.8
- O3-C2-N4: 121.8
- C2-N4-C5: 120.6
- N4-C5-C6: 112.5
- N4-C5-S14: 110.2
- C6-C5-S14: 104.4
- C5-C6-C7: 106.4
- C6-C7-C8: 110.4
- C7-C8-N9: 111.8
- C7-C8-P11: 108.7
- C7-C8-S14: 105.4
- N9-C8-P11: 112.5
- N9-C8-S14: 112.4

**CC(=O)N[C@@H]1CC[C@H](NN)CC1**

bond: length (Å)
- C1-C2: 1.510
- C2=O3: 1.220
- C2-N4: 1.358
- N4-C5: 1.451
- C5-C6: 1.521
- C6-C7: 1.525
- C7-C8: 1.527
- C8-N9: 1.462
- N9-N10: 1.424
- C8-C11: 1.526
- C11-C12: 1.526
- C12-C5: 1.526

angle: value (degrees)
- C1-C2-O3: 122.0
- C1-C2-N4: 115.7
- O3-C2-N4: 122.3
- C2-N4-C5: 121.8
- N4-C5-C6: 110.0
- N4-C5-C12: 111.5
- C6-C5-C12: 110.8
- C5-C6-C7: 110.7
- C6-C7-C8: 112.0
- C7-C8-N9: 110.4
- C7-C8-C11: 110.3
- N9-C8-C11: 108.9
- C8-N9-N10: 114.5
- C8-C11-C12: 112.2